Bonds broken and formed, calculated (isolated molecules, 298.15 K, bond dissociation enthalpies in kcal/mol, from a machine-learned potential, ±0.6 kcal/mol):

C[N+]([O-])=Cc1ccc([N+](=O)[O-])cc1 + hydrogen fluoride (F) → O=[N+]([O-])c1ccc(F)cc1 + C=[N+](C)[O-]: ΔH 19.1 kcal/mol
  broken: C-C in C[N+]([O-])=Cc1ccc([N+](=O)[O-])cc1 123.8, F-H in hydrogen fluoride (F) 136.3
  formed: C-F in O=[N+]([O-])c1ccc(F)cc1 126.6, C-H in C=[N+](C)[O-] 114.4